## Proton affinities (calculated, gas phase, 298.15 K, ±2 kJ/mol)

### CC(N)CCC1CC1

| ion formed | atom | proton affinity (kJ/mol) |
| --- | --- | --- |
| CC([NH3+])CCC1CC1 | N | 953 |

### CC(N)CCCc1ccccc1

| ion formed | atom | proton affinity (kJ/mol) |
| --- | --- | --- |
| CC([NH3+])CCCc1ccccc1 | N | 970 |

### CC(N)CCN(C)C

| ion formed | atom | proton affinity (kJ/mol) |
| --- | --- | --- |
| CC(N)CC[NH+](C)C | N | 1018 |
| CC([NH3+])CCN(C)C | N | 998 |

### CC(N)CCS(C)(=O)=O

| ion formed | atom | proton affinity (kJ/mol) |
| --- | --- | --- |
| CC([NH3+])CCS(C)(=O)=O | N | 967 |